**Conformers of N#CC[C@H]1N[C@@H]1O, computed (gas phase, atoms numbered as in the SMILES, hydrogens last, machine-learned potential, ±0.1 kcal/mol)**

{"conformer": "1", "shape": "C2-C3-C4-N5 -40°; N5-C6-O7-H13 -3°", "energy_above_the_lowest_kcal_per_mol": 0.00}
{"conformer": "2", "shape": "C2-C3-C4-N5 -156°; N5-C6-O7-H13 90°", "energy_above_the_lowest_kcal_per_mol": 0.74}
{"conformer": "3", "shape": "C2-C3-C4-N5 83°; N5-C6-O7-H13 89°", "energy_above_the_lowest_kcal_per_mol": 0.86}
{"conformer": "4", "shape": "C2-C3-C4-N5 -156°; N5-C6-O7-H13 -157°", "energy_above_the_lowest_kcal_per_mol": 0.95}
{"conformer": "5", "shape": "C2-C3-C4-N5 72°; N5-C6-O7-H13 -7°", "energy_above_the_lowest_kcal_per_mol": 1.12}